# Reaction enthalpies from bond strengths, calculated (isolated molecules, 298.15 K, bond dissociation enthalpies in kJ/mol, machine-learned potential, ±1.9 kJ/mol)

C=CNC(=O)NN + hydrogen chloride (Cl) → C=CNCl + NNC=O
Broken: N-C in C=CNC(=O)NN 345, Cl-H in hydrogen chloride (Cl) 431
Formed: N-Cl in C=CNCl 188, C-H in NNC=O 395
ΔH = 776 - 583 = 193 kJ/mol

C=CNC(N)=O + ammonia (N) → C=CN + urea (NC(N)=O)
Broken: C-N in C=CNC(N)=O 445, N-H in ammonia (N) 449
Formed: C-N in C=CN 427, N-H in urea (NC(N)=O) 454
ΔH = 894 - 881 = 13 kJ/mol

CC#CNC(=O)NCC(C)=O + hydrogen ([H][H]) → CC(=O)CN + CC#CNC=O
Broken: N-C in CC#CNC(=O)NCC(C)=O 420, H-H in hydrogen ([H][H]) 435
Formed: N-H in CC(=O)CN 420, C-H in CC#CNC=O 403
ΔH = 855 - 823 = 32 kJ/mol